# Calculated heats of reaction (isolated molecules, 298.15 K, ±2 kJ/mol)

reaction,type,reaction enthalpy (kJ/mol),Gibbs energy of reaction (kJ/mol),log10 K
CC(CN)CN(C)C + CO (methanol) -> CN(C)CC(CN)CO + C (methane),reverse of the exchange of groups with methane,-36.2,-24.9,4.4
C=C(CN)CN(C)C + O (water) -> CN(C)CC(CN)CO,reverse of the loss of water,-41.5,8.9,-1.6
CC(CO)CN(C)C + CN (methylamine) -> CN(C)CC(CN)CO + C (methane),reverse of the exchange of groups with methane,-19.6,-9.1,1.6
CN(C)CC(CN)C(O)Cl + Cl (hydrogen chloride) -> CN(C)CC(CN)CO + ClCl (chlorine),reverse of the chlorination of a saturated carbon,152.0,150.2,-26.3
CN(C)CC(C=O)CN + [H][H] (hydrogen) -> CN(C)CC(CN)CO,reverse of the loss of hydrogen from the alcohol,-83.9,-43.1,7.6
CN(C)CC(Cl)(CN)CO + Cl (hydrogen chloride) -> CN(C)CC(CN)CO + ClCl (chlorine),reverse of the chlorination of a saturated carbon,134.8,131.9,-23.1
COC(Cl)(CO)CCC#N + Cl (hydrogen chloride) -> COC(CO)CCC#N + ClCl (chlorine),reverse of the chlorination of a saturated carbon,146.1,136.7,-23.9
CCO (ethanol) + COCCCC#N -> COC(CO)CCC#N + C (methane),reverse of the exchange of groups with methane,-21.0,-12.8,2.2
COC(CO)CC(Cl)C#N + Cl (hydrogen chloride) -> COC(CO)CCC#N + ClCl (chlorine),reverse of the chlorination of a saturated carbon,105.8,101.6,-17.8
COC(C=O)CCC#N + [H][H] (hydrogen) -> COC(CO)CCC#N,reverse of the loss of hydrogen from the alcohol,-80.1,-43.9,7.7
COC(CO)CCC(N)=O -> COC(CO)CCC#N + O (water),reverse of the addition of water to the C≡N bond,75.8,27.4,-4.8
C=C(CCC#N)OC + O (water) -> COC(CO)CCC#N,reverse of the loss of water,-13.3,31.6,-5.5
CCCC#N + COCCO -> COC(CO)CCC#N + C (methane),reverse of the exchange of groups with methane,-19.7,-11.8,2.1
CO (methanol) + COC(C)CO -> COC(CO)CO + C (methane),reverse of the exchange of groups with methane,-22.6,-10.2,1.8
COC(CO)C(O)Cl + Cl (hydrogen chloride) -> COC(CO)CO + ClCl (chlorine),reverse of the chlorination of a saturated carbon,131.3,131.7,-23.1
CCO (ethanol) + COCCO -> COC(CO)CO + C (methane),reverse of the exchange of groups with methane,-24.5,-11.5,2.0
C=C(CO)OC + O (water) -> COC(CO)CO,reverse of the loss of water,-20.7,28.2,-4.9
COC(C=O)CO + [H][H] (hydrogen) -> COC(CO)CO,reverse of the loss of hydrogen from the alcohol,-83.6,-42.3,7.4
COC(Cl)(CO)CO + Cl (hydrogen chloride) -> COC(CO)CO + ClCl (chlorine),reverse of the chlorination of a saturated carbon,149.6,145.6,-25.5
COC(CO)C(Cl)SC + Cl (hydrogen chloride) -> COC(CO)CSC + ClCl (chlorine),reverse of the chlorination of a saturated carbon,117.4,112.7,-19.7
COC(C)CO + CSC (dimethyl sulfide) -> COC(CO)CSC + C (methane),reverse of the exchange of groups with methane,-8.6,-0.6,0.1
COC(CO)CSCCl + Cl (hydrogen chloride) -> COC(CO)CSC + ClCl (chlorine),reverse of the chlorination of a saturated carbon,113.0,108.9,-19.1
CO (methanol) + COC(C)CSC -> COC(CO)CSC + C (methane),reverse of the exchange of groups with methane,-26.1,-15.8,2.8
COC(CO)CS(C)=O + O (water) -> COC(CO)CSC + OO (hydrogen peroxide),reverse of the oxidation of the sulfur atom with hydrogen peroxide,226.5,216.5,-37.9
COC(C=O)CSC + [H][H] (hydrogen) -> COC(CO)CSC,reverse of the loss of hydrogen from the alcohol,-84.4,-47.1,8.3
C=C(CSC)OC + O (water) -> COC(CO)CSC,reverse of the loss of water,-14.2,31.3,-5.5
COCC(N)CO + Br (hydrogen bromide) -> COCC(Br)CO + N (ammonia),reverse of the exchange of bromine for amino,-12.4,-15.2,2.7
COCC(Cl)CO + Br (hydrogen bromide) -> COCC(Br)CO + Cl (hydrogen chloride),reverse of the exchange of bromine for chlorine,-8.9,-8.7,1.5
COCC(Br)C=O + [H][H] (hydrogen) -> COCC(Br)CO,reverse of the loss of hydrogen from the alcohol,-88.9,-49.2,8.6
COC=CCO + Br (hydrogen bromide) -> COCC(Br)CO,reverse of the loss of hydrogen bromide,-62.1,-17.0,3.0
COCC(Br)C(O)Cl + Cl (hydrogen chloride) -> COCC(Br)CO + ClCl (chlorine),reverse of the chlorination of a saturated carbon,138.3,134.3,-23.5
CC(Br)CO + COC (dimethyl ether) -> COCC(Br)CO + C (methane),reverse of the exchange of groups with methane,-19.7,-12.6,2.2
COCC(Cl)(Br)CO + Cl (hydrogen chloride) -> COCC(Br)CO + ClCl (chlorine),reverse of the chlorination of a saturated carbon,113.3,110.9,-19.4
COCC=CO + Br (hydrogen bromide) -> COCC(Br)CO,reverse of the loss of hydrogen bromide,-53.3,-10.0,1.7
CC (ethane) + COCCCO -> COCC(C)CO + C (methane),reverse of the exchange of groups with methane,-17.8,-14.0,2.5
COCC(CO)CCl + Cl (hydrogen chloride) -> COCC(C)CO + ClCl (chlorine),reverse of the chlorination of a saturated carbon,116.7,114.1,-20.0
C=C(C)COC + O (water) -> COCC(C)CO,reverse of the loss of water,-37.6,10.6,-1.9
CC(CO)COCCl + Cl (hydrogen chloride) -> COCC(C)CO + ClCl (chlorine),reverse of the chlorination of a saturated carbon,131.5,129.1,-22.6
COCC(C)C=O + [H][H] (hydrogen) -> COCC(C)CO,reverse of the loss of hydrogen from the alcohol,-79.2,-40.4,7.1
CCCOC + CCO (ethanol) -> COCC(C)CO + C (methane),reverse of the exchange of groups with methane,-24.9,-13.9,2.4
CCCC(CO)COC -> COCC(CO)C1CC1 + [H][H] (hydrogen),reverse of the opening of the three-membered ring with hydrogen,147.8,115.1,-20.2
CC(CO)C1CC1 + COC (dimethyl ether) -> COCC(CO)C1CC1 + C (methane),reverse of the exchange of groups with methane,-28.1,-21.3,3.7
C=C(COC)C1CC1 + O (water) -> COCC(CO)C1CC1,reverse of the loss of water,-40.3,7.6,-1.3
COCC(C(O)Cl)C1CC1 + Cl (hydrogen chloride) -> COCC(CO)C1CC1 + ClCl (chlorine),reverse of the chlorination of a saturated carbon,148.9,144.4,-25.3
COCC(Cl)(CO)C1CC1 + Cl (hydrogen chloride) -> COCC(CO)C1CC1 + ClCl (chlorine),reverse of the chlorination of a saturated carbon,127.8,124.3,-21.8
COCC(C=O)C1CC1 + [H][H] (hydrogen) -> COCC(CO)C1CC1,reverse of the loss of hydrogen from the alcohol,-82.6,-42.9,7.5
CCOC + OCCC1CC1 ((2-hydroxyethyl)cyclopropane) -> COCC(CO)C1CC1 + C (methane),reverse of the exchange of groups with methane,-23.5,-13.8,2.4
COCC(CO)C(C)C -> COCC(CO)C1CC1 + [H][H] (hydrogen),reverse of the opening of the three-membered ring with hydrogen,150.5,115.4,-20.2
OCC(CO)COCCl + Cl (hydrogen chloride) -> COCC(CO)CO + ClCl (chlorine),reverse of the chlorination of a saturated carbon,128.5,128.0,-22.4
COCC(Cl)(CO)CO + Cl (hydrogen chloride) -> COCC(CO)CO + ClCl (chlorine),reverse of the chlorination of a saturated carbon,132.3,129.4,-22.7
CCO (ethanol) + COCCCO -> COCC(CO)CO + C (methane),reverse of the exchange of groups with methane,-19.6,-8.3,1.5
CO (methanol) + COCC(C)CO -> COCC(CO)CO + C (methane),reverse of the exchange of groups with methane,-25.7,-15.2,2.7
COCC(C=O)CO + [H][H] (hydrogen) -> COCC(CO)CO,reverse of the loss of hydrogen from the alcohol,-75.5,-36.7,6.4
C=C(CO)COC + O (water) -> COCC(CO)CO,reverse of the loss of water,-41.7,7.5,-1.3